Computed heats of reaction (isolated molecules, 298.15 K, machine-learned potential, ±3 kJ/mol)

{"reaction": "CSC1CC(NC(C)=O)CO1 + C -> CC + CSC1CC(NC=O)CO1", "type": "exchange of groups with methane", "heat_of_reaction_kj_per_mol": 41, "delta_g_kj_per_mol": 40}
{"reaction": "CSC1CC(NC(C)=O)CO1 + OO -> CC(=O)NC1COC(S(C)=O)C1 + O", "type": "oxidation of the sulfur atom with hydrogen peroxide", "heat_of_reaction_kj_per_mol": -212, "delta_g_kj_per_mol": -204}
{"reaction": "CSC1CC(NC(C)=O)CO1 + ClCl -> CC(=O)NC1COC(SCCl)C1 + Cl", "type": "chlorination of a saturated carbon", "heat_of_reaction_kj_per_mol": -113, "delta_g_kj_per_mol": -109}
{"reaction": "CSC1CC(NC(C)=O)CO1 + O -> CC(=O)O + CSC1CC(N)CO1", "type": "hydrolysis of the C(=O)-N bond", "heat_of_reaction_kj_per_mol": 24, "delta_g_kj_per_mol": 19}